## Electron affinities of radicals (computed, gas phase, 298.15 K, machine-learned potential, ±0.5 kcal/mol)

| radical | anion | electron affinity (kcal/mol) |
| --- | --- | --- |
| [CH2]C(=O)c1cc(S(C)(=O)=O)n[nH]1 | [CH2-]C(=O)c1cc(S(C)(=O)=O)n[nH]1 | 65.7 |
| [CH2]S(=O)(=O)c1cc(C(C)=O)[nH]n1 | [CH2-]S(=O)(=O)c1cc(C(C)=O)[nH]n1 | 57.7 |
| CC(=O)C1=CC(S(C)(=O)=O)=N[N]1 | CC(=O)c1cc(S(C)(=O)=O)n[n-]1 | 101.9 |
| CCc1cc([S])nnn1 | CCc1cc([S-])nnn1 | 77.2 |
| CC[CH]C(=O)CC(C)C | CC[CH-]C(=O)CC(C)C | 41.3 |
| CCCC(=O)[CH]C(C)C | CCCC(=O)[CH-]C(C)C | 41.8 |
| [CH2]C(=O)C(O)C(C)O | [CH2-]C(=O)C(O)C(C)O | 58.9 |
| CC(=O)[C](O)C(C)O | CC(=O)[C-](O)C(C)O | 38.1 |
| CC(=O)C([O])C(C)O | CC(=O)C([O-])C(C)O | 67.4 |
| CC(=O)C(O)C(C)[O] | CC(=O)C(O)C(C)[O-] | 67.3 |
| NCCC(=O)[CH]C(=O)O | NCCC(=O)[CH-]C(=O)O | 75.4 |
| NCCC(=O)CC([O])=O | NCCC(=O)CC(=O)[O-] | 92.2 |
| [CH2]C(=O)OC(C)Cl | [CH2-]C(=O)OC(C)Cl | 51.3 |